# Conformers, computed (gas phase, atoms numbered as in the SMILES, hydrogens last, ±0.4 kJ/mol)

## COB(O)[C@H]1[C@@](C)(S)[C@@]1(N/C=C\NC(C)=O)[N+](=O)[O-]

conformer,shape,relative energy (kJ/mol)
1,C1-O2-B3-O4 9°; O2-B3-O4-H23 -177°; O2-B3-C5-C6 33°; C5-C6-S8-H28 163°; C6-C9-N10-C11 -143°; hydrogen bond N13-H···O19 2.12 Å,0.0
2,C1-O2-B3-O4 8°; O2-B3-O4-H23 180°; O2-B3-C5-C6 33°; C5-C6-S8-H28 -8°; C6-C9-N10-C11 -149°,1.3
3,C1-O2-B3-O4 8°; O2-B3-O4-H23 -180°; O2-B3-C5-C6 34°; C5-C6-S8-H28 -8°; C6-C9-N10-C11 -147°,1.4
4,C1-O2-B3-O4 13°; O2-B3-O4-H23 -8°; O2-B3-C5-C6 31°; C5-C6-S8-H28 163°; C6-C9-N10-C11 -141°,10.9
5,C1-O2-B3-O4 13°; O2-B3-O4-H23 -8°; O2-B3-C5-C6 34°; C5-C6-S8-H28 165°; C6-C9-N10-C11 69°,15.5

## C#CCC[C@H]([SiH3])N=O

conformer,shape,relative energy (kJ/mol)
1,C2-C3-C4-C5 61°; C3-C4-C5-Si6 -169°; C4-C5-N7-O8 16°,0.0
2,C2-C3-C4-C5 63°; C3-C4-C5-Si6 -175°; C4-C5-N7-O8 -146°,2.0
3,C2-C3-C4-C5 -57°; C3-C4-C5-Si6 -68°; C4-C5-N7-O8 15°,2.8
4,C2-C3-C4-C5 177°; C3-C4-C5-Si6 -171°; C4-C5-N7-O8 17°,3.6
5,C2-C3-C4-C5 -178°; C3-C4-C5-Si6 -75°; C4-C5-N7-O8 17°,7.0

## N#CCC[C@H](N)c1ccc(F)cc1

conformer,shape,relative energy (kJ/mol)
1,C2-C3-C4-C5 58°; C3-C4-C5-N6 178°; C4-C5-N6-H19 61°; C4-C5-C7-C8 -103°,0.0
2,C2-C3-C4-C5 -177°; C3-C4-C5-N6 62°; C4-C5-N6-H19 61°; C4-C5-C7-C8 96°,4.2
3,C2-C3-C4-C5 56°; C3-C4-C5-N6 -179°; C4-C5-N6-H19 178°; C4-C5-C7-C8 -110°,4.9
4,C2-C3-C4-C5 -64°; C3-C4-C5-N6 -62°; C4-C5-N6-H19 172°; C4-C5-C7-C8 -112°,5.0
5,C2-C3-C4-C5 176°; C3-C4-C5-N6 -62°; C4-C5-N6-H19 -68°; C4-C5-C7-C8 -121°,7.8

## c1cc2c(o1)[C@H](O[C@]13CCCC[C@H]1SCCC3)CSCC2

conformer,shape,relative energy (kJ/mol)
1,C4-C6-O7-C8 123°; C6-O7-C8-C9 -68°,0.0
2,C4-C6-O7-C8 150°; C6-O7-C8-C9 -43°,4.2
3,C4-C6-O7-C8 77°; C6-O7-C8-C9 170°,7.2
4,C4-C6-O7-C8 87°; C6-O7-C8-C9 169°,10.3

## c1cc2c(o1)[C@H](O[C@]13CCCC[C@@H]1SCCC3)CSCC2

conformer,shape,relative energy (kJ/mol)
1,C4-C6-O7-C8 91°; C6-O7-C8-C9 -76°; O7 on C8 axial; C17 on C8 equatorial; S14 on C13 equatorial; O7 on C8 axial; C9 on C8 equatorial; C12 on C13 equatorial,0.0
2,C4-C6-O7-C8 145°; C6-O7-C8-C9 -54°; O7 on C8 axial; C17 on C8 equatorial; S14 on C13 equatorial; O7 on C8 axial; C9 on C8 equatorial; C12 on C13 equatorial,4.5
3,C4-C6-O7-C8 148°; C6-O7-C8-C9 -47°; O7 on C8 axial; C17 on C8 equatorial; S14 on C13 equatorial; O7 on C8 axial; C9 on C8 equatorial; C12 on C13 equatorial,5.0
4,C4-C6-O7-C8 112°; C6-O7-C8-C9 -166°; O7 on C8 axial; C17 on C8 equatorial; S14 on C13 equatorial; O7 on C8 axial; C9 on C8 equatorial; C12 on C13 equatorial,10.3
5,C4-C6-O7-C8 81°; C6-O7-C8-C9 -146°; O7 on C8 axial; C17 on C8 equatorial; S14 on C13 equatorial; O7 on C8 axial; C9 on C8 equatorial; C12 on C13 equatorial,12.1